## Calculated acidities (gas phase, 298.15 K, ±2 kJ/mol)

### CC(C)(C)COc1cccc(C(N)=O)c1

ion formed: atom | deprotonation enthalpy (kJ/mol)
CC(C)(C)COc1cccc(C([NH-])=O)c1: N | 1479.2

### CC(C)(C)COc1cccc(CN)c1

CC(C)(C)COc1cccc(C[NH-])c1: N | 1626.9